Conformers (calculated, gas phase, atoms numbered as in the SMILES, hydrogens last, ±0.4 kJ/mol)

CC(=O)CN(C)C(C)=O

| conformer | shape | relative energy (kJ/mol) |
| --- | --- | --- |
| 1 | C1-C2-C4-N5 164°; C2-C4-N5-C6 84°; C4-N5-C7-C8 171° | 0.0 |
| 2 | C1-C2-C4-N5 36°; C2-C4-N5-C6 79°; C4-N5-C7-C8 -177° | 4.0 |
| 3 | C1-C2-C4-N5 -175°; C2-C4-N5-C6 80°; C4-N5-C7-C8 -14° | 7.1 |
| 4 | C1-C2-C4-N5 0°; C2-C4-N5-C6 -91°; C4-N5-C7-C8 1° | 10.7 |

CC(=O)NCOC(=O)/C=C/CO

| conformer | shape | relative energy (kJ/mol) |
| --- | --- | --- |
| 1 | C1-C2-N4-C5 -175°; C2-N4-C5-O6 93°; N4-C5-O6-C7 68°; C5-O6-C7-O8 -1°; O6-C7-C9-C10 -180° | 0.0 |
| 2 | C1-C2-N4-C5 174°; C2-N4-C5-O6 -90°; N4-C5-O6-C7 -69°; C5-O6-C7-O8 1°; O6-C7-C9-C10 -5° | 1.3 |
| 3 | C1-C2-N4-C5 -175°; C2-N4-C5-O6 91°; N4-C5-O6-C7 69°; C5-O6-C7-O8 -1°; O6-C7-C9-C10 -179° | 2.7 |
| 4 | C1-C2-N4-C5 -176°; C2-N4-C5-O6 92°; N4-C5-O6-C7 69°; C5-O6-C7-O8 -1°; O6-C7-C9-C10 5° | 4.0 |
| 5 | C1-C2-N4-C5 -173°; C2-N4-C5-O6 88°; N4-C5-O6-C7 69°; C5-O6-C7-O8 1°; O6-C7-C9-C10 4° | 8.0 |

C#CCCC[C@@H](Br)c1ccc([N+](=O)[O-])cc1

| conformer | shape | relative energy (kJ/mol) |
| --- | --- | --- |
| 1 | C2-C3-C4-C5 52°; C3-C4-C5-C6 51°; C4-C5-C6-Br7 59°; C5-C6-C8-C9 113°; C10-C11-N12-O13 180° | 0.0 |
| 2 | C2-C3-C4-C5 -63°; C3-C4-C5-C6 178°; C4-C5-C6-Br7 176°; C5-C6-C8-C9 129°; C10-C11-N12-O13 -180° | 2.5 |
| 3 | C2-C3-C4-C5 63°; C3-C4-C5-C6 -177°; C4-C5-C6-Br7 176°; C5-C6-C8-C9 120°; C10-C11-N12-O13 2° | 3.0 |
| 4 | C2-C3-C4-C5 -61°; C3-C4-C5-C6 179°; C4-C5-C6-Br7 67°; C5-C6-C8-C9 134°; C10-C11-N12-O13 -179° | 3.3 |
| 5 | C2-C3-C4-C5 -179°; C3-C4-C5-C6 -178°; C4-C5-C6-Br7 175°; C5-C6-C8-C9 122°; C10-C11-N12-O13 -179° | 4.7 |